## Computed enthalpies of isomers (gas phase, 298.15 K)

### C12H11F3N4O3S2 (±4 kJ/mol)

isomer                                           ΔH relative to the lowest isomer listed (kJ/mol)
CCc1nc(S(C)(=O)=O)c(NC(=O)c2cscn2)nc1C(F)(F)F    0
CCOC(=O)c1nccc(S[C@@H](S)c2nnc[nH]2)c1OC(F)(F)F  62

### C10H11NO2 (±1 kJ/mol)

isomer                         ΔH relative to the lowest isomer listed (kJ/mol)
Cc1ccc(/C=C/C[N+](=O)[O-])cc1  0
Cc1ccc(/C=C\C[N+](=O)[O-])cc1  6

### C8H12N4O (±1 kJ/mol)

isomer                          ΔH relative to the lowest isomer listed (kJ/mol)
CN(c1ncncn1)[C@H]1C[C@@H](O)C1  0
CN(c1ncncn1)[C@H]1C[C@H](O)C1   9

### C16H25NOS (±1.2 kJ/mol)

isomer                                      ΔH relative to the lowest isomer listed (kJ/mol)
c1csc(CC[C@@H]2C[C@H]3CCCN[C@@H]3CCCO2)c1   0
c1csc(CC[C@@H]2C[C@H]3CCCN[C@H]3CCCO2)c1    8
c1csc(CC[C@@H]2C[C@@H]3CCCN[C@@H]3CCCO2)c1  10
c1csc(CC[C@@H]2C[C@@H]3CCCN[C@H]3CCCO2)c1   12